Calculated enthalpies of isomers of C17H24S (gas phase, 298.15 K, from a machine-learned potential, ±1.2 kJ/mol)

isomer: ΔH relative to the lowest isomer listed (kJ/mol)
c1ccc(CS[C@@H]2CC[C@@H]3CCCC[C@H]3C2)cc1: 26
c1ccc(CS[C@@H]2CC[C@@H]3CCCC[C@@H]3C2)cc1: 36
c1ccc(CS[C@@H]2CC[C@H]3CCCC[C@@H]3C2)cc1: 0
c1ccc(CS[C@@H]2CC[C@H]3CCCC[C@H]3C2)cc1: 11